# Bond lengths and angles of C#C[C@@H]1Cc2ncncc2[C@@H](O[C@@]2(C)CCCS2)C[C@@H]1P(C)C (computed, isolated molecules, atoms numbered as in the SMILES, hydrogens last)

| bond | length (Å) |
| --- | --- |
| C1#C2 | 1.206 |
| C2-C3 | 1.465 |
| C3-C4 | 1.544 |
| C4-C5 | 1.500 |
| C5:N6 | 1.336 |
| N6:C7 | 1.334 |
| C7:N8 | 1.329 |
| N8:C9 | 1.335 |
| C9:C10 | 1.386 |
| C10-C11 | 1.505 |
| C11-O12 | 1.429 |
| O12-C13 | 1.422 |
| C13-C14 | 1.518 |
| C13-C15 | 1.521 |
| C15-C16 | 1.521 |
| C16-C17 | 1.529 |
| C17-S18 | 1.827 |
| C11-C19 | 1.529 |
| C19-C20 | 1.523 |
| C20-P21 | 1.865 |
| P21-C22 | 1.837 |
| P21-C23 | 1.840 |
| C20-C3 | 1.542 |
| C10:C5 | 1.400 |
| S18-C13 | 1.838 |

| angle | value (degrees) |
| --- | --- |
| C1-C2-C3 | 178.1 |
| C2-C3-C4 | 110.8 |
| C2-C3-C20 | 112.2 |
| C4-C3-C20 | 113.4 |
| C3-C4-C5 | 114.6 |
| C4-C5-N6 | 116.3 |
| C4-C5-C10 | 122.8 |
| N6-C5-C10 | 120.9 |
| C5-N6-C7 | 117.1 |
| N6-C7-N8 | 127.1 |
| C7-N8-C9 | 114.9 |
| N8-C9-C10 | 123.6 |
| C9-C10-C11 | 120.3 |
| C9-C10-C5 | 116.2 |